Geometry, computed (gas phase, Å, at the energy minimum)

40
C14H21FN2OSi
H 2.3596 0.5501 -0.4121
Si 0.4883 -2.9323 1.2774
H 1.3310 -2.6545 3.5869
H -0.3724 2.0055 1.8584
C 0.2039 1.3282 1.2241
H 1.9521 1.5469 2.4447
H -2.5348 3.7415 -5.1886
H 1.9650 2.5508 0.9936
H 0.3683 -4.1245 3.4399
N -0.1655 1.5466 -0.1740
C 1.7081 1.5638 1.3812
C 1.9314 -3.8897 0.5886
H -1.9563 -2.9378 0.8913
C -2.1750 3.8672 -1.8247
H 3.5725 0.5950 0.8823
H -1.0596 1.7823 -4.8765
C -0.0878 -0.1166 1.5942
C -2.2019 3.4705 -4.1967
H -1.2861 -4.5680 0.7555
C -1.1118 -3.5169 0.5195
H 1.9783 -3.7972 -0.4975
H -1.0907 -3.4196 -0.5668
N -0.9546 2.4997 -0.3043
C 0.4315 -3.0780 3.1377
C 2.5107 0.4876 0.6700
H -0.4346 -2.5612 3.5536
H -2.4729 4.4294 -0.9510
H 1.8503 -4.9504 0.8306
C -2.6051 4.2205 -3.0991
F -1.4309 -0.3905 1.3568
C -0.9343 2.0089 -2.7530
O 2.1454 -0.8075 1.1251
H -0.2904 1.1564 -2.5985
H 0.0875 -0.2389 2.6658
C -1.3404 2.7689 -1.6554
C -1.3689 2.3651 -4.0202
C 0.7769 -1.1065 0.8259
H -3.2518 5.0758 -3.2332
H 0.5968 -0.9579 -0.2480
H 2.8683 -3.5125 0.9968

Structure: C[Si](C)(C)[C@@H]1OCC[C@@H](/N=N/c2ccccc2)[C@H]1F

40
C14H21FN2OSi
H 4.6221 1.9337 -1.3161
H 4.8867 -1.1006 1.6472
C 3.4233 -1.0909 -1.3707
H 4.8086 2.2225 0.4155
C -3.8803 -1.7366 0.2196
H -6.7371 -3.0338 -1.0657
C -0.6549 0.9281 0.2345
C -5.8716 -2.3925 -0.9772
C -4.9942 -2.5524 0.0957
N -2.5273 0.1367 -0.7215
H -0.7723 1.6078 -0.6163
H 5.8058 1.0110 -0.3911
N -1.7904 0.0099 0.2744
C -3.6474 -0.7534 -0.7430
C -0.5633 1.7131 1.5332
H 0.6105 3.3147 0.6833
H 0.8131 3.1177 2.4344
C 4.8083 1.4513 -0.3554
C 0.6821 2.5810 1.4973
H -1.4518 2.3340 1.6563
H 3.1351 -0.6218 -2.3132
F 0.7321 -0.8634 0.9624
C 0.6331 0.1467 0.0082
C -5.6328 -1.4122 -1.9321
H -4.3020 0.1780 -2.5441
C -4.5158 -0.5914 -1.8158
H 2.7000 -1.8758 -1.1458
H 1.7815 1.7494 -0.7464
H 3.1654 -1.4633 1.8496
Si 3.5209 0.1538 0.0193
C 3.8838 -0.6706 1.6458
O 1.8501 1.7965 1.3254
H -3.1877 -1.8472 1.0403
H 0.6077 -0.3379 -0.9707
H 3.8220 0.0566 2.4552
C 1.8446 1.0539 0.1085
H -0.5078 1.0214 2.3733
H -5.1816 -3.3187 0.8346
H -6.3109 -1.2874 -2.7640
H 4.3926 -1.5676 -1.5249

Structure: C[Si](C)(C)[C@@H]1OCC[C@H](/N=N/c2ccccc2)[C@@H]1F

40
C14H21FN2OSi
F -0.3896 1.5125 -0.2508
C 1.9089 0.0533 3.3555
H -3.3274 -1.2204 -2.0971
H 0.3240 -2.4760 -0.0958
H 1.7613 -1.3518 -2.5489
H 0.4661 0.5927 -2.5262
C 0.8505 -0.4157 4.1345
H 0.1424 -0.7331 6.1277
H 2.1835 0.1581 7.1984
C 2.1098 0.1295 6.1205
C -0.3967 0.0459 -2.1125
H -1.8552 -0.8486 -4.8255
Si -1.9996 0.6989 -2.9060
H -1.2250 3.0399 -3.1476
C -3.4395 -0.1361 -2.0630
H -0.0336 -0.8014 3.6501
C -0.3295 0.1648 -0.5953
C 0.9558 -0.4223 -0.0542
H -2.9827 2.9368 -3.2257
C 3.1590 0.5963 5.3388
C 1.0946 -1.8567 -0.5580
N 0.8969 -0.4393 1.4053
C -1.9305 0.2320 -4.7091
H -2.1557 2.8373 -1.6661
H -4.3784 0.1218 -2.5548
C 3.0572 0.5601 3.9522
H 2.0672 -2.2523 -0.2621
O -0.2976 -1.3344 -2.4705
H -1.1840 -0.3318 -0.1300
H -2.8246 0.5735 -5.2329
N 1.9107 0.0610 1.9250
H -3.5209 0.1656 -1.0176
H 3.8546 0.9191 3.3171
H -1.0659 0.6841 -5.1977
H 1.7996 0.1902 -0.3852
H 0.9436 -2.9216 -2.4317
C 0.9404 -1.8967 -2.0667
H 4.0515 0.9884 5.8052
C -2.0987 2.5505 -2.7152
C 0.9577 -0.3739 5.5159

Structure: C[Si](C)(C)[C@@H]1OCC[C@H](/N=N/c2ccccc2)[C@H]1F

20
C6H11ClO2
H 2.4112 -0.3361 -0.6921
H 1.1875 2.1424 -1.1374
O 0.0806 0.4065 -1.4119
H -0.5700 -1.9959 -1.0596
C 0.1574 1.8163 -1.2700
H 1.2770 0.3400 2.2350
Cl 1.5799 -2.2114 -1.9660
H -0.4262 0.4468 2.9628
C -0.3262 -0.0449 0.9261
H -0.4344 2.1648 -0.4209
H -0.2450 2.2323 -2.1881
C 0.4223 -1.7830 -0.6781
H 0.6514 -2.4071 0.1799
H -2.1371 0.4734 -0.1092
C 0.2090 0.2637 2.1071
O 1.8650 0.0166 0.0200
H -2.0982 -1.1816 0.4632
C -1.8078 -0.1601 0.7136
C 0.5444 -0.3098 -0.2915
H -2.3407 0.1273 1.6171

Structure: C=C(C)[C@@](O)(CCl)OC

21
C11H7N3
H -1.1429 -0.9360 3.6893
H -0.2555 1.2605 4.4065
H 0.7703 2.7755 2.7406
H 2.0159 0.5826 -1.1034
N -0.9280 -1.2739 -2.6396
H -1.9016 -1.1396 -0.8354
C 0.3857 1.8134 2.4342
C -0.1946 0.9636 3.3695
H 0.8917 2.1097 0.3728
C 0.1897 -0.9408 -3.2834
C 0.2685 -1.3367 -4.6739
C -0.0398 0.1981 0.6866
N 1.2435 -0.2857 -2.7981
C 1.1570 0.0702 -1.5180
N 0.3302 -1.6528 -5.7845
C -0.6200 -0.6502 1.6327
C 0.4626 1.4341 1.1004
C 0.0423 -0.2069 -0.7268
C -0.6973 -0.2684 2.9659
C -0.9890 -0.8962 -1.3646
H -0.9888 -1.6206 1.3290

Structure: N#Cc1ncc(-c2ccccc2)cn1

25
C7H15O2P
H 1.7582 2.1207 -1.5334
C -0.9542 -1.1527 -0.1039
H -1.1424 -2.9707 0.9848
H -0.9530 3.0879 1.2964
C -1.0261 0.7659 -1.7162
C 0.7556 -2.1641 1.4909
C -0.3577 -2.3997 0.4881
C -1.2683 2.2341 0.6970
H -2.1131 0.6939 -1.6704
H 1.0233 -3.0989 1.9887
H -1.9323 -0.8444 0.2382
H 0.0447 -3.0408 -0.3017
H 1.3747 1.3609 0.0200
C -0.3910 -0.4211 -1.0780
P -0.5961 2.4306 -0.9998
H 0.4443 -1.4363 2.2432
O 1.8837 -1.6698 0.7630
H 1.5254 3.1287 -0.1000
H 2.5523 -1.3598 1.3744
H -2.3577 2.2300 0.6664
H -0.7415 0.7910 -2.7687
C 1.1871 2.2286 -0.6132
H -0.9187 1.3153 1.1706
H 1.3625 -1.1510 -0.9355
O 0.8404 -0.6781 -1.6010

Structure: CP(C)C/C(O)=C/CCO